## Conformers (computed, gas phase, atoms numbered as in the SMILES, hydrogens last, machine-learned potential, ±0.004 eV)

### COCC(=O)/C=C\NC(C)=O

conformer: shape | energy above the lowest (eV)
- 1: C1-O2-C3-C4 180°; O2-C3-C4-O5 179°; C3-C4-C6-C7 -180°; C6-C7-N8-C9 -180°; C7-N8-C9-C10 -179°; hydrogen bond N8-H···O5 1.91 Å | 0.000
- 2: C1-O2-C3-C4 -76°; O2-C3-C4-O5 159°; C3-C4-C6-C7 -178°; C6-C7-N8-C9 180°; C7-N8-C9-C10 179°; hydrogen bond N8-H···O5 1.91 Å | 0.002
- 3: C1-O2-C3-C4 -76°; O2-C3-C4-O5 2°; C3-C4-C6-C7 179°; C6-C7-N8-C9 -180°; C7-N8-C9-C10 -179°; hydrogen bond N8-H···O5 1.93 Å | 0.045
- 4: C1-O2-C3-C4 180°; O2-C3-C4-O5 0°; C3-C4-C6-C7 180°; C6-C7-N8-C9 -180°; C7-N8-C9-C10 179°; hydrogen bond N8-H···O5 1.92 Å | 0.102
- 5: C1-O2-C3-C4 -180°; O2-C3-C4-O5 180°; C3-C4-C6-C7 -180°; C6-C7-N8-C9 180°; C7-N8-C9-C10 0°; hydrogen bond N8-H···O5 1.94 Å | 0.125

### C=C/C=C(/C(=O)N(C)C)c1ccc([N+](=O)[O-])cc1

- 1: C1-C2-C3-C4 177°; C3-C4-C5-O6 -115°; C4-C5-N7-C8 -175°; C3-C4-C10-C11 -51°; C12-C13-N14-O15 -179° | 0.000
- 2: C1-C2-C3-C4 177°; C3-C4-C5-O6 -113°; C4-C5-N7-C8 -176°; C3-C4-C10-C11 -50°; C12-C13-N14-O15 1° | 0.000
- 3: C1-C2-C3-C4 -176°; C3-C4-C5-O6 45°; C4-C5-N7-C8 -174°; C3-C4-C10-C11 -134°; C12-C13-N14-O15 -1° | 0.006

### CC(C)CC(=O)N(C)C[C@H]1CO1

- 1: C1-C2-C4-C5 -69°; C2-C4-C5-O6 -12°; C4-C5-N7-C8 -4°; C5-N7-C9-C10 92°; N7-C9-C10-C11 -25° | 0.000
- 2: C1-C2-C4-C5 70°; C2-C4-C5-O6 13°; C4-C5-N7-C8 0°; C5-N7-C9-C10 94°; N7-C9-C10-C11 -27° | 0.003
- 3: C1-C2-C4-C5 168°; C2-C4-C5-O6 -17°; C4-C5-N7-C8 4°; C5-N7-C9-C10 -95°; N7-C9-C10-C11 -147° | 0.013
- 4: C1-C2-C4-C5 71°; C2-C4-C5-O6 7°; C4-C5-N7-C8 11°; C5-N7-C9-C10 -89°; N7-C9-C10-C11 -145° | 0.014
- 5: C1-C2-C4-C5 -60°; C2-C4-C5-O6 98°; C4-C5-N7-C8 8°; C5-N7-C9-C10 -86°; N7-C9-C10-C11 -145° | 0.026

### OC[C@H](Br)c1ccc(Cl)cc1

- 1: H12-O1-C2-C3 61°; O1-C2-C3-Br4 -61°; C2-C3-C5-C6 -115° | 0.000
- 2: H12-O1-C2-C3 -65°; O1-C2-C3-Br4 -176°; C2-C3-C5-C6 -121° | 0.026
- 3: H12-O1-C2-C3 -58°; O1-C2-C3-Br4 58°; C2-C3-C5-C6 -153° | 0.041
- 4: H12-O1-C2-C3 -175°; O1-C2-C3-Br4 -174°; C2-C3-C5-C6 57° | 0.101
- 5: H12-O1-C2-C3 66°; O1-C2-C3-Br4 67°; C2-C3-C5-C6 -97° | 0.109

### COc1ccc(C(C)(C)C)s1

- 1: C1-O2-C3-C4 0°; C5-C6-C7-C8 1° | 0.000
- 2: C1-O2-C3-C4 -180°; C5-C6-C7-C8 0° | 0.039
- 3: C1-O2-C3-C4 1°; C5-C6-C7-C8 -180° | 0.048
- 4: C1-O2-C3-C4 -179°; C5-C6-C7-C8 179° | 0.085

### N[C@H](C(=O)OCC=O)[N+](=O)[O-]

- 1: H12-N1-C2-C3 173°; N1-C2-C3-O4 -46°; C2-C3-O5-C6 177°; C3-O5-C6-C7 -70°; O5-C6-C7-O8 180° | 0.000
- 2: H12-N1-C2-C3 172°; N1-C2-C3-O4 -47°; C2-C3-O5-C6 -178°; C3-O5-C6-C7 76°; O5-C6-C7-O8 0° | 0.004
- 3: H12-N1-C2-C3 172°; N1-C2-C3-O4 -46°; C2-C3-O5-C6 178°; C3-O5-C6-C7 -169°; O5-C6-C7-O8 -166° | 0.044
- 4: H12-N1-C2-C3 -174°; N1-C2-C3-O4 -152°; C2-C3-O5-C6 172°; C3-O5-C6-C7 -75°; O5-C6-C7-O8 1° | 0.127
- 5: H12-N1-C2-C3 175°; N1-C2-C3-O4 -11°; C2-C3-O5-C6 176°; C3-O5-C6-C7 172°; O5-C6-C7-O8 -2° | 0.141